Computed positions (Å), relaxed molecules. Atoms in no particular order

atom x y z
H1 1.091 -0.466 2.974
C2 0.005 -0.540 2.897
C3 -2.469 -0.098 1.135
C4 0.109 -1.119 -0.085
C5 -0.076 1.791 0.938
H6 -0.035 1.871 -2.779
H7 -2.937 0.548 1.879
H8 -0.421 0.091 3.680
H9 0.140 -1.665 -2.182
H10 -1.471 -1.599 -1.447
H11 -2.812 -1.118 1.319
H12 -2.832 0.211 0.153
H13 1.483 -2.663 -0.563
N14 3.347 2.224 -3.272
C15 0.281 0.914 -2.389
H16 -0.401 2.417 1.770
C17 2.548 1.488 -2.868
H18 -0.512 2.196 0.026
C19 1.581 0.571 -2.364
H20 1.497 -2.091 1.187
C21 1.078 -1.998 0.194
C22 -0.490 -1.127 -1.468
H23 -0.282 -1.570 3.105
Si24 -0.610 0.026 1.229
H25 1.008 1.873 0.860
O26 -0.760 0.188 -1.973
H27 1.940 -0.357 -1.952

Bonds of each atom but hydrogen, with their lengths:
C2: H1 1.091, H8 1.092, H23 1.089, Si24 1.866
C3: H7 1.091, H11 1.092, H12 1.092, Si24 1.866
C4: C21 1.338, C22 1.507, Si24 1.885
C5: H16 1.091, H18 1.089, Si24 1.867, H25 1.090
N14: C17 1.159
C15: H6 1.081, C19 1.345, O26 1.336
C17: N14 1.159, C19 1.425
C19: C15 1.345, C17 1.425, H27 1.077
C21: C4 1.338, H13 1.086, H20 1.082
C22: C4 1.507, H9 1.094, H10 1.089, O26 1.434
Si24: C2 1.866, C3 1.866, C4 1.885, C5 1.867
O26: C15 1.336, C22 1.434

Double bonds: C4=C21, C15=C19
Triple bond: N14#C17

SMILES: C=C(CO/C=C/C#N)[Si](C)(C)C

Atoms in the order of the SMILES: C21, C4, C22, O26, C15, C19, C17, N14, Si24, C2, C5, C3

atom x y z
C1 -0.378 0.500 0.073
C2 3.323 -2.524 -1.253
H3 2.416 0.296 -0.040
H4 -3.668 0.985 1.106
O5 0.530 2.450 0.784
H6 3.897 -3.393 -1.456
H7 -2.296 2.021 1.481
H8 -2.820 1.828 -0.188
C9 -1.756 0.114 0.598
C10 2.682 -1.528 -1.023
H11 -1.629 -0.403 1.551
C12 1.874 -0.346 -0.736
H13 -2.185 -0.608 -0.100
N14 0.270 1.321 1.127
C15 0.508 -0.717 -0.155
H16 0.642 -1.245 0.790
H17 1.739 0.228 -1.653
H18 -0.005 -1.396 -0.835
C19 -2.688 1.305 0.759
H20 -0.457 1.110 -0.832

Bonds of each atom but hydrogen, with their lengths:
C1: C9 1.524, N14 1.485, C15 1.523, H20 1.094
C2: H6 1.061, C10 1.207
O5: N14 1.208
C9: C1 1.524, H11 1.092, H13 1.092, C19 1.521
C10: C2 1.207, C12 1.460
C12: H3 1.091, C10 1.460, C15 1.530, H17 1.090
N14: C1 1.485, O5 1.208
C15: C1 1.523, C12 1.530, H16 1.091, H18 1.089
C19: H4 1.088, H7 1.090, H8 1.090, C9 1.521

Double bond: O5=N14
Triple bond: C2#C10

SMILES: C#CCC[C@@H](CC)N=O

Atoms in the order of the SMILES: C2, C10, C12, C15, C1, C9, C19, N14, O5